Calculated enthalpies of isomers (gas phase, 298.15 K):

**C8H15F3N2O (±3 kJ/mol)**

isomer	enthalpy above the lowest of these (kJ/mol)
CC[C@]1(N)CC[C@@H](OC(F)(F)F)NC1	0.0
CN[C@H]1CNCC[C@H](OC(F)(F)F)C1	88.2
N[C@H]1CCCC[C@@H](NO)[C@@H]1C(F)(F)F	176.8

**C7H8O3 (±0.8 kJ/mol)**

isomer	enthalpy above the lowest of these (kJ/mol)
CC(=O)O/C=C/C=C/C=O	0.0
CC(=O)O/C=C\C=C\C=O	0.4
CC(=O)O/C=C/C=C\C=O	10.9
CC(=O)O/C=C\C=C/C=O	11.9

**C2H3FN2 (±1 kJ/mol)**

isomer	enthalpy above the lowest of these (kJ/mol)
N=C=NCF	0.0
[N-]=[N+]=CCF	99.6
CC(F)=[N+]=[N-]	139.7

**C9H11F2N (±0.9 kJ/mol)**

isomer	enthalpy above the lowest of these (kJ/mol)
N#CC[C@H]1C=CCC[C@@H]1C(F)F	0.0
N#CC[C@H]1C=CCC[C@H]1C(F)F	4.7

**C9H17NS (±2 kJ/mol)**

isomer	enthalpy above the lowest of these (kJ/mol)
C[C@H]1C[C@H]2CCNC[C@H]2[C@@H]1S	0.0
CS[C@]12CCCC[C@H]1NCC2	10.5
C1CC[C@H]2CSCC[C@@H]2NC1	14.0
C1CC[C@@H]2CNCSC[C@@H]2C1	21.3
C1CC[C@H]2CNSCC[C@@H]2C1	27.1
C1CCC[C@@H]2NCS[C@@H]2CC1	29.8

**C8H11NO (±1.9 kJ/mol)**

isomer	enthalpy above the lowest of these (kJ/mol)
Nc1ccccc1CCO	0.0
CCOc1cccnc1C	38.2
C=Cc1nc(C(C)C)co1	72.1
COc1ccc(C2CC2)[nH]1	161.6
C=CCc1cc(CC)no1	187.2

**C11H12BrF3N2O3S (±1.3 kJ/mol)**

isomer	enthalpy above the lowest of these (kJ/mol)
C[C@]1(Br)CC[C@H](S(=O)(=O)c2cncc(OC(F)(F)F)n2)C1	0.0
C[C@]1(Br)CC[C@@H](S(=O)(=O)c2cncc(OC(F)(F)F)n2)C1	4.9

**C4H5NS (±1.2 kJ/mol)**

isomer	enthalpy above the lowest of these (kJ/mol)
Cc1ccns1	0.0
Cc1cnsc1	2.2